Isomers, calculated (isolated molecules, 298.15 K):

C7H14BNO3 (±0.2 kcal/mol):

isomer: enthalpy above the lowest of these (kcal/mol)
C=C(C)C/N=C(/CB(O)O)OC: 0.6
C=C(C)C/N=C(\CB(O)O)OC: 0.0

C12H16ClNO (±0.2 kcal/mol):

CN(/C=C\CCO)Cc1ccc(Cl)cc1: 2.8
CN(/C=C/CCO)Cc1ccc(Cl)cc1: 0.0

C3H7ClO4S (±0.4 kcal/mol):

COS(=O)(=O)OCCCl: 13.6
CS(=O)(=O)CC(O)(O)Cl: 1.5
C[C@H](CCl)OS(=O)(=O)O: 0.0

C11H22N6O5S (±0.3 kcal/mol):

NC(=O)/C(=N/O)NN[C@]1(S)[C@H](N)[C@@H](O)CC[C@@]1(NO)OC1CC1: 7.5
NC(=O)/C(=N/O)NN[C@]1(S)[C@H](N)[C@H](O)CC[C@]1(NO)OC1CC1: 4.7
NC(=O)/C(=N/O)NN[C@]1(S)[C@H](N)[C@@H](O)CC[C@]1(NO)OC1CC1: 4.2
NC(=O)/C(=N/O)NN[C@]1(S)[C@@H](N)[C@H](O)CC[C@]1(NO)OC1CC1: 0.0

C8H14O3 (±0.5 kcal/mol):

COC[C@H]1CC[C@@H]1OC(C)=O: 19.0
COC(=O)[C@H]1CC[C@@H]1CCO: 11.7
CC(=O)O[C@H]1CC[C@@H]1CCO: 8.5
CO[C@H]1CC[C@H](OC(C)=O)C1: 0.0

C17H22BrFO3 (±0.3 kcal/mol):

CO[C@H]1C[C@H]([C@@H](CC=O)c2ccccc2Br)[C@H](O)CC[C@H]1F: 2.5
CO[C@H]1C[C@H]([C@@H](CC=O)c2ccccc2Br)[C@@H](O)CC[C@H]1F: 2.4
CO[C@H]1C[C@H]([C@H](CC=O)c2ccccc2Br)[C@H](O)CC[C@H]1F: 1.3
CO[C@H]1C[C@H]([C@@H](CC=O)c2ccccc2Br)[C@@H](O)CC[C@@H]1F: 0.0

C5H8O3 (±0.18 kcal/mol):

C=C[C@H](O)O/C=C/O: 4.1
C=C[C@H](O)O/C=C\O: 0.0

C15H14O (±0.3 kcal/mol):

C#CC/C=C/C=C\C=C\Oc1ccccc1: 1.7
C#CC/C=C/C=C\C=C/Oc1ccccc1: 1.2
C#CC/C=C/C=C/C=C/Oc1ccccc1: 0.3
C#CC/C=C/C=C/C=C\Oc1ccccc1: 0.0